Computed positions (Å), relaxed molecules. Atoms in the order of the SMILES, hydrogens last

## C=CO[C@@H](/C=C/Cl)COC

Bonds of each atom but hydrogen, with their lengths:
C1: C2 1.34, H11 1.07, H12 1.07
C2: C1 1.34, O3 1.36, H13 1.08
O3: C2 1.36, C4 1.42
C4: O3 1.42, C5 1.50, C8 1.52, H14 1.10
C5: C4 1.50, C6 1.33, H15 1.08
C6: C5 1.33, Cl7 1.73, H16 1.08
Cl7: C6 1.73
C8: C4 1.52, O9 1.41, H17 1.09, H18 1.10
O9: C8 1.41, C10 1.41
C10: O9 1.41, H19 1.10, H20 1.09, H21 1.09

Angles: C1–C2–O3 128°, C2–O3–C4 118°, O3–C4–C5 113°, O3–C4–C8 105°, C5–C4–C8 111°, C4–C5–C6 123°, C5–C6–Cl7 123°, C4–C8–O9 108°, C8–O9–C10 111°

atom x y z
C1 -2.50 0.81 -1.69
C2 -2.49 -0.18 -0.79
O3 -1.46 -0.59 -0.01
C4 -0.18 -0.03 -0.26
C5 0.03 1.29 0.41
C6 -0.88 1.86 1.19
Cl7 -0.61 3.37 1.98
C8 0.81 -1.07 0.25
O9 2.11 -0.59 -0.02
C10 3.09 -1.47 0.47
H11 -3.41 0.99 -2.23
H12 -1.65 1.44 -1.88
H13 -3.36 -0.78 -0.59
H14 -0.03 0.08 -1.34
H15 0.99 1.76 0.25
H16 -1.86 1.44 1.38
H17 0.63 -2.02 -0.25
H18 0.67 -1.21 1.33
H19 3.02 -1.57 1.56
H20 3.00 -2.46 0.02
H21 4.06 -1.05 0.21

## C#CCC[C@@H](O)[C@@H](O)C(F)F

Bonds of each atom but hydrogen, with their lengths:
C1: C2 1.21, H12 1.07
C2: C1 1.21, C3 1.46
C3: C2 1.46, C4 1.53, H13 1.10, H14 1.09
C4: C3 1.53, C5 1.52, H15 1.09, H16 1.09
C5: C4 1.52, O6 1.42, C7 1.52, H17 1.09
O6: C5 1.42, H18 0.96
C7: C5 1.52, O8 1.40, C9 1.51, H19 1.10
O8: C7 1.40, H20 0.96
C9: C7 1.51, F10 1.35, F11 1.37, H21 1.09
F10: C9 1.35
F11: C9 1.37

Angles: C1–C2–C3 179°, C2–C3–C4 114°, C3–C4–C5 114°, C4–C5–O6 113°, C4–C5–C7 111°, O6–C5–C7 105°, C5–C7–O8 108°, C5–C7–C9 111°, O8–C7–C9 111°, C7–C9–F10 111°, C7–C9–F11 108°, F10–C9–F11 106°

atom x y z
C1 -1.53 -3.31 -0.24
C2 -1.58 -2.32 0.45
C3 -1.62 -1.12 1.28
C4 -1.18 0.15 0.55
C5 0.23 0.07 -0.02
O6 0.29 -0.67 -1.23
C7 0.76 1.45 -0.37
O8 0.81 2.21 0.81
C9 2.13 1.36 -1.01
F10 3.01 0.76 -0.18
F11 2.59 2.63 -1.21
H12 -1.51 -4.19 -0.84
H13 -0.97 -1.27 2.15
H14 -2.63 -0.99 1.66
H15 -1.87 0.37 -0.27
H16 -1.22 0.98 1.26
H17 0.90 -0.36 0.73
H18 -0.12 -1.52 -1.08
H19 0.10 1.90 -1.12
H20 1.29 3.02 0.62
H21 2.13 0.83 -1.96